Computed reaction thermochemistry (gas phase, 298.15 K, ±0.7 kcal/mol):

reaction: type, heat of reaction (kcal/mol), ΔG (kcal/mol)
OB(O)C=CC1OCN(C(F)(F)F)CC1F + [H][H] = OB(O)CCC1OCN(C(F)(F)F)CC1F: hydrogenation of the C=C bond, -25.3, -16.0
CCc1ccc(C(C)(C)C)c(C(C)C)c1 + ClCl = CC(C)c1cc(CCCl)ccc1C(C)(C)C + Cl: chlorination of a saturated carbon, -29.2, -28.5
N#CCNC(=O)C(N)O + O = N#CCN + NC(O)C(=O)O: hydrolysis of the C(=O)-N bond, 7.1, 6.0
CNC1CCC1N(C)C + [H][H] = CNCCCCN(C)C: opening of the four-membered ring with hydrogen, -27.0, -19.1
NC(=O)c1cc(O)c(Br)o1 + Cl = NC(=O)c1cc(O)c(Cl)o1 + Br: exchange of bromine for chlorine, 1.2, 1.1
CC(C)(C)CC(=O)C(=O)O + CN = CN=C(CC(C)(C)C)C(=O)O + O: imine formation with methylamine, -6.1, -4.2